**Computed bonds broken and formed (isolated molecules, 298.15 K, bond dissociation enthalpies in kcal/mol, from a machine-learned potential, ±0.6 kcal/mol)**

O=C1C=CC(=O)C(c2ccccc2)=C1 + CCl -> C + O=C1C=CC(=O)C(c2ccccc2Cl)=C1; broken H-C in O=C1C=CC(=O)C(c2ccccc2)=C1 112.9, C-Cl in CCl 83.6; formed H-C in C 104.7, C-Cl in O=C1C=CC(=O)C(c2ccccc2Cl)=C1 95.6; ΔH 196.5 - 200.3 = -3.8 kcal/mol

C=CC1C=CC=CC1=O + C -> CC1C=CC=CC1=O + C=C; broken C-C in C=CC1C=CC=CC1=O 68.4, C-H in C 104.7; formed C-C in CC1C=CC=CC1=O 58.6, C-H in C=C 110.5; ΔH 173.1 - 169.1 = 4.0 kcal/mol